Conformers, calculated (gas phase, atoms numbered as in the SMILES, hydrogens last, ±0.4 kJ/mol):

O/N=C\[C@@H]1N[C@H](F)CCO1:

conformer: shape | relative energy (kJ/mol)
- 1: H11-O1-N2-C3 -179°; N2-C3-C4-N5 -89°; C3 on C4 equatorial; F7 on C6 equatorial | 0.00
- 2: H11-O1-N2-C3 -178°; N2-C3-C4-N5 -68° | 2.27
- 3: H11-O1-N2-C3 20°; N2-C3-C4-N5 -51°; C3 on C4 equatorial; F7 on C6 equatorial; hydrogen bond O1-H···N5 1.91 Å | 4.57
- 4: H11-O1-N2-C3 -178°; N2-C3-C4-N5 -82° | 9.41
- 5: H11-O1-N2-C3 16°; N2-C3-C4-N5 87°; C3 on C4 equatorial; F7 on C6 equatorial; hydrogen bond O1-H···O10 1.78 Å | 13.76

C=CC/C=C\C=C/C1CCC1:

- 1: C1-C2-C3-C4 -117°; C2-C3-C4-C5 -112°; C4-C5-C6-C7 -179°; C6-C7-C8-C9 126° | 0.00
- 2: C1-C2-C3-C4 -11°; C2-C3-C4-C5 91°; C4-C5-C6-C7 179°; C6-C7-C8-C9 -127° | 0.02
- 3: C1-C2-C3-C4 -11°; C2-C3-C4-C5 99°; C4-C5-C6-C7 177°; C6-C7-C8-C9 130° | 0.04
- 4: C1-C2-C3-C4 -121°; C2-C3-C4-C5 96°; C4-C5-C6-C7 -180°; C6-C7-C8-C9 -129° | 2.24

C=CC/C=C\C=C\C1CCC1:

- 1: C1-C2-C3-C4 -10°; C2-C3-C4-C5 96°; C4-C5-C6-C7 -179°; C6-C7-C8-C9 128° | 0.00
- 2: C1-C2-C3-C4 118°; C2-C3-C4-C5 104°; C4-C5-C6-C7 -178°; C6-C7-C8-C9 130° | 0.18
- 3: C1-C2-C3-C4 122°; C2-C3-C4-C5 -84°; C4-C5-C6-C7 180°; C6-C7-C8-C9 10° | 3.44
- 4: C1-C2-C3-C4 -10°; C2-C3-C4-C5 107°; C4-C5-C6-C7 179°; C6-C7-C8-C9 -55° | 7.88
- 5: C1-C2-C3-C4 116°; C2-C3-C4-C5 112°; C4-C5-C6-C7 180°; C6-C7-C8-C9 51° | 7.91

C/N=C\CO:

- 1: N2-C3-C4-O5 177°; C3-C4-O5-H12 179° | 0.00
- 2: N2-C3-C4-O5 176°; C3-C4-O5-H12 -67° | 0.74
- 3: N2-C3-C4-O5 59°; C3-C4-O5-H12 56° | 4.68

CCO[C@@H](OC)[P@](C)c1cnc(C)nc1C(=O)Nc1ccnnn1:

- 1: C1-C2-O3-C4 -179°; C2-O3-C4-O5 68°; O3-C4-O5-C6 53°; O3-C4-P7-C8 146°; C4-P7-C9-C10 108° | 0.00
- 2: C1-C2-O3-C4 73°; C2-O3-C4-O5 130°; O3-C4-O5-C6 -67°; O3-C4-P7-C8 -65°; C4-P7-C9-C10 105° | 0.81
- 3: C1-C2-O3-C4 173°; C2-O3-C4-O5 -68°; O3-C4-O5-C6 -65°; O3-C4-P7-C8 -96°; C4-P7-C9-C10 101° | 4.32
- 4: C1-C2-O3-C4 89°; C2-O3-C4-O5 78°; O3-C4-O5-C6 52°; O3-C4-P7-C8 150°; C4-P7-C9-C10 107° | 5.64
- 5: C1-C2-O3-C4 -174°; C2-O3-C4-O5 81°; O3-C4-O5-C6 24°; O3-C4-P7-C8 -75°; C4-P7-C9-C10 105° | 17.04

CS[C@@H]1CO[C@H](CN)C1:

- 1: C1-S2-C3-C4 -71°; O5-C6-C7-N8 -57°; C6-C7-N8-H19 -175° | 0.00
- 2: C1-S2-C3-C4 -71°; O5-C6-C7-N8 63°; C6-C7-N8-H19 -177° | 0.49
- 3: C1-S2-C3-C4 -71°; O5-C6-C7-N8 59°; C6-C7-N8-H19 65° | 0.72
- 4: C1-S2-C3-C4 69°; O5-C6-C7-N8 -57°; C6-C7-N8-H19 -176° | 0.91
- 5: C1-S2-C3-C4 -176°; O5-C6-C7-N8 -59°; C6-C7-N8-H19 65° | 1.47